Proton affinities, computed (gas phase, 298.15 K, ±0.4 kcal/mol)

COC(Br)CCN:

ion formed: atom, proton affinity (kcal/mol)
COC(Br)CC[NH3+]: N, 225.5

COCC(Br)CCN:

COCC(Br)CC[NH3+]: N, 229.3

COCC(Br)CCN(C)C:

COCC(Br)CC[NH+](C)C: N, 237.5

COCCC(Br)CCO:

C[OH+]CCC(Br)CCO: O, 212.1

COCCC(C)Br:

C[OH+]CCC(C)Br: O, 200.6

COCCC([SiH3])Br:

C[OH+]CCC([SiH3])Br: O, 199.0